Bonds broken and formed (computed, isolated molecules, 298.15 K, bond dissociation enthalpies in kJ/mol, ±2 kJ/mol)

CC1CC1C=CC#N + OO → N#CO + CC1CC1C=CO
Broken: C-C in CC1CC1C=CC#N 564.6, O-O in OO 209.5
Formed: C-O in N#CO 491.9, C-O in CC1CC1C=CO 464.4
ΔH = 774.1 - 956.3 = -182.2 kJ/mol